## Enthalpies of isomers, calculated (gas phase, 298.15 K)

### C7H13NO2 (±0.009 eV)

| isomer | enthalpy above the lowest of these (eV) |
| --- | --- |
| C[C@@H]1C[C@H](N(C)C)OC1=O | 0.008 |
| C[C@@H]1C[C@@H](N(C)C)OC1=O | 0.000 |

### C2H8BNO2Si (±0.007 eV)

| isomer | enthalpy above the lowest of these (eV) |
| --- | --- |
| OB(O)[N@@]1C[C@H]1[SiH3] | 0.000 |
| OB(O)[N@@]1C[C@@H]1[SiH3] | 0.018 |

### C13H24N2O2 (±0.012 eV)

| isomer | enthalpy above the lowest of these (eV) |
| --- | --- |
| C1CO[C@@H]2NCC[C@@H](CN[C@H]3CCCO3)[C@H]2C1 | 0.224 |
| C1CO[C@@H]2NCC[C@H](CN[C@@H]3CCCO3)[C@@H]2C1 | 0.027 |
| C1CO[C@@H]2NCC[C@@H](CN[C@H]3CCCO3)[C@@H]2C1 | 0.081 |
| C1CO[C@@H]2NCC[C@H](CN[C@@H]3CCCO3)[C@H]2C1 | 0.000 |

### C20H27NO2 (±0.04 eV)

| isomer | enthalpy above the lowest of these (eV) |
| --- | --- |
| CC[C@@H]1C[C@@H]2C[C@@H]3CCC[C@H]3[C@H](C(=O)Nc3ccccc3)[C@@H]2O1 | 0.000 |
| COC(=O)[C@@H]1CC[C@H](/N=C/c2ccccc2)[C@@H]2C[C@H](C(C)C)[C@H]21 | 1.434 |

### C14H19N3OS (±0.013 eV)

| isomer | enthalpy above the lowest of these (eV) |
| --- | --- |
| O=C([C@@H]1CCCCNC1)[C@@H]1CCSc2ncncc21 | 0.000 |
| O=C([C@@H]1CCCCNC1)[C@H]1CCSc2ncncc21 | 0.010 |

### C8H12O2 (±0.009 eV)

| isomer | enthalpy above the lowest of these (eV) |
| --- | --- |
| C=CC[C@@H]1C[C@H]1OC(C)=O | 0.000 |
| C=CC[C@@H]1C[C@@H]1OC(C)=O | 0.020 |